Bond lengths and angles, calculated (isolated molecules, atoms numbered as in the SMILES, hydrogens last)

COC(=O)c1nc(C#Cc2ncc(C(N)=O)n2C)sc1Cl

bond: length (Å)
C1-O2: 1.433
O2-C3: 1.333
C3=O4: 1.206
C3-C5: 1.483
C5:N6: 1.369
N6:C7: 1.305
C7-C8: 1.414
C8#C9: 1.210
C9-C10: 1.415
C10:N11: 1.328
N11:C12: 1.356
C12:C13: 1.381
C13-C14: 1.472
C14-N15: 1.362
C14=O16: 1.219
C13:N17: 1.373
N17-C18: 1.456
C7:S19: 1.734
S19:C20: 1.714
C20-Cl21: 1.696
C20:C5: 1.375
N17:C10: 1.361

angle: value (degrees)
C1-O2-C3: 113.9
O2-C3-O4: 124.4
O2-C3-C5: 111.8
O4-C3-C5: 123.8
C3-C5-N6: 120.8
C3-C5-C20: 124.4
N6-C5-C20: 114.8
C5-N6-C7: 110.9
N6-C7-C8: 124.5
N6-C7-S19: 115.1
C8-C7-S19: 120.4
C7-C8-C9: 177.8
C8-C9-C10: 178.2
C9-C10-N11: 125.0

FC(F)c1[nH]cc2ncccc12

bond: length (Å)
F1-C2: 1.366
C2-F3: 1.367
C2-C4: 1.472
C4:N5: 1.366
N5:C6: 1.358
C6:C7: 1.389
C7:N8: 1.363
N8:C9: 1.309
C9:C10: 1.430
C10:C11: 1.366
C11:C12: 1.416
C12:C4: 1.389
C12:C7: 1.436

angle: value (degrees)
F1-C2-F3: 105.4
F1-C2-C4: 110.3
F3-C2-C4: 112.0
C2-C4-N5: 121.7
C2-C4-C12: 131.3
N5-C4-C12: 107.0
C4-N5-C6: 111.9
N5-C6-C7: 106.8
C6-C7-N8: 128.0
C6-C7-C12: 107.5
N8-C7-C12: 124.5
C7-N8-C9: 115.0
N8-C9-C10: 125.1
C9-C10-C11: 120.5